Computed proton affinities (gas phase, 298.15 K, ±2 kJ/mol)

C=CC=NC1CO1:

ion formed	atom	proton affinity (kJ/mol)
C=CC=[NH+]C1CO1	N	913.9

N#CC(N)CS:

ion formed	atom	proton affinity (kJ/mol)
N#CC([NH3+])CS	N	848.8
[NH+]#CC(N)CS	N	789.7

O=C(O)C1COC(S)C1:

ion formed	atom	proton affinity (kJ/mol)
OC(=[OH+])C1COC(S)C1	O	841.1
O=C(O)C1COC([SH2+])C1	S	836.5
O=C(O)C1C[OH+]C(S)C1	O	831.1

CSCCC(C)C(N)=O:

ion formed	atom	proton affinity (kJ/mol)
CSCCC(C)C(N)=[OH+]	O	923.8
C[SH+]CCC(C)C(N)=O	S	866.7

C=CC(C(=O)O)S(C)=O:

ion formed	atom	proton affinity (kJ/mol)
C=CC(C(=O)O)S(C)=[OH+]	O	877.6

C=CC1CC(C)OC1=O:

ion formed	atom	proton affinity (kJ/mol)
C=CC1CC(C)OC1=[OH+]	O	856.7
C=CC1CC(C)[OH+]C1=O	O	774.7

CC(=O)C=CC(F)F:

ion formed	atom	proton affinity (kJ/mol)
CC(=[OH+])C=CC(F)F	O	807.2